## Computed bond lengths and angles (gas phase, atoms numbered as in the SMILES, hydrogens last)

### COc1ccc(N(C(=O)O)[Si](C)(C)C)cc1

bond: length (Å)
C1-O2: 1.414
O2-C3: 1.359
C3:C4: 1.392
C4:C5: 1.394
C5:C6: 1.385
C6-N7: 1.432
N7-C8: 1.360
C8=O9: 1.215
C8-O10: 1.351
N7-Si11: 1.782
Si11-C12: 1.858
Si11-C13: 1.858
Si11-C14: 1.861
C6:C15: 1.394
C15:C16: 1.383
C16:C3: 1.397

angle: value (degrees)
C1-O2-C3: 116.9
O2-C3-C4: 124.5
O2-C3-C16: 115.7
C4-C3-C16: 119.9
C3-C4-C5: 119.4
C4-C5-C6: 120.9
C5-C6-N7: 120.4
C5-C6-C15: 119.3
N7-C6-C15: 120.3
C6-N7-C8: 120.2
C6-N7-Si11: 122.5
C8-N7-Si11: 117.3
N7-C8-O9: 123.9
N7-C8-O10: 113.7

### c1cnc(C[C@H]2CNC[C@H]3CC[C@H]32)cn1

bond: length (Å)
C1:C2: 1.389
C2:N3: 1.332
N3:C4: 1.337
C4-C5: 1.499
C5-C6: 1.530
C6-C7: 1.523
C7-N8: 1.457
N8-C9: 1.457
C9-C10: 1.523
C10-C11: 1.545
C11-C12: 1.547
C12-C13: 1.550
C4:C14: 1.396
C14:N15: 1.332
N15:C1: 1.333
C13-C6: 1.522
C13-C10: 1.550

angle: value (degrees)
C2-C1-N15: 121.8
C1-C2-N3: 122.3
C2-N3-C4: 116.5
N3-C4-C5: 117.3
N3-C4-C14: 120.6
C5-C4-C14: 122.1
C4-C5-C6: 111.8
C5-C6-C7: 110.9
C5-C6-C13: 111.8
C7-C6-C13: 111.4
C6-C7-N8: 109.5
C7-N8-C9: 110.0
N8-C9-C10: 109.8
C9-C10-C11: 112.1

### c1cnc(C[C@H]2CNC[C@@H]3CC[C@H]32)cn1

bond: length (Å)
C1:C2: 1.387
C2:N3: 1.335
N3:C4: 1.337
C4-C5: 1.497
C5-C6: 1.534
C6-C7: 1.551
C7-N8: 1.463
N8-C9: 1.470
C9-C10: 1.512
C10-C11: 1.545
C11-C12: 1.560
C12-C13: 1.543
C4:C14: 1.398
C14:N15: 1.330
N15:C1: 1.335
C13-C6: 1.516
C13-C10: 1.528

angle: value (degrees)
C2-C1-N15: 121.8
C1-C2-N3: 122.3
C2-N3-C4: 116.5
N3-C4-C5: 117.9
N3-C4-C14: 120.6
C5-C4-C14: 121.4
C4-C5-C6: 112.5
C5-C6-C7: 113.7
C5-C6-C13: 112.9
C7-C6-C13: 103.4
C6-C7-N8: 116.9
C7-N8-C9: 115.0
N8-C9-C10: 108.4
C9-C10-C11: 132.2